# Effects of one substituent, computed (gas phase, 298.15 K, from a machine-learned potential, ±0.5 kcal/mol)

## Bond dissociation enthalpy

| substituent | molecule | product | bond dissociation enthalpy (kcal/mol) |
| --- | --- | --- | --- |
| carboxy | CSC1CC(=O)N(C(=O)O)C1 | CS[C]1CC(=O)N(C(=O)O)C1 + [H] | 91.3 |
| bromo | CSC1CC(=O)N(Br)C1 | CS[C]1CC(=O)N(Br)C1 + [H] | 92.1 |
| methylthio | CSC1CC(=O)N(SC)C1 | CS[C]1CC(=O)N(SC)C1 + [H] | 91.8 |
| methylsulfonyl | CSC1CC(=O)N(S(C)(=O)=O)C1 | CS[C]1CC(=O)N(S(C)(=O)=O)C1 + [H] | 92.1 |
| ethynyl | C#CN1CC(SC)CC1=O | C#CN1C[C](SC)CC1=O + [H] | 91.6 |
| benzyl | CSC1CC(=O)N(Cc2ccccc2)C1 | CS[C]1CC(=O)N(Cc2ccccc2)C1 + [H] | 92.3 |
| acetoxy | CSC1CC(=O)N(OC(C)=O)C1 | CS[C]1CC(=O)N(OC(C)=O)C1 + [H] | 91.8 |
| H | CSC1CNC(=O)C1 | CS[C]1CNC(=O)C1 + [H] | 91.7 |
| chloro | CSC1CC(=O)N(Cl)C1 | CS[C]1CC(=O)N(Cl)C1 + [H] | 92.1 |
| hydroxymethyl | CSC1CC(=O)N(CO)C1 | CS[C]1CC(=O)N(CO)C1 + [H] | 91.7 |
| ethyl | CCN1CC(SC)CC1=O | CCN1C[C](SC)CC1=O + [H] | 91.5 |
| nitro | CSC1CC(=O)N([N+](=O)[O-])C1 | CS[C]1CC(=O)N([N+](=O)[O-])C1 + [H] | 92.0 |
| formyl | CSC1CC(=O)N(C=O)C1 | CS[C]1CC(=O)N(C=O)C1 + [H] | 91.5 |
| hydroxy | CSC1CC(=O)N(O)C1 | CS[C]1CC(=O)N(O)C1 + [H] | 92.2 |
| dimethylamino | CSC1CC(=O)N(N(C)C)C1 | CS[C]1CC(=O)N(N(C)C)C1 + [H] | 91.5 |
| methoxy | CON1CC(SC)CC1=O | CON1C[C](SC)CC1=O + [H] | 92.1 |
| cyclopropyl | CSC1CC(=O)N(C2CC2)C1 | CS[C]1CC(=O)N(C2CC2)C1 + [H] | 91.7 |
| tert-butyl | CSC1CC(=O)N(C(C)(C)C)C1 | CS[C]1CC(=O)N(C(C)(C)C)C1 + [H] | 91.7 |
| fluoro | CSC1CC(=O)N(F)C1 | CS[C]1CC(=O)N(F)C1 + [H] | 92.4 |
| vinyl | C=CN1CC(SC)CC1=O | C=CN1C[C](SC)CC1=O + [H] | 91.5 |

## Deprotonation enthalpy

| substituent | molecule | product | deprotonation enthalpy (kcal/mol) |
| --- | --- | --- | --- |
| methylsulfonyl | CC(CC(=O)O)S(C)(=O)=O | C[C-](CC(=O)O)S(C)(=O)=O | 354.9 |
| cyano | CC(C#N)CC(=O)O | C[C-](C#N)CC(=O)O | 364.6 |
| nitro | CC(CC(=O)O)[N+](=O)[O-] | C[C-](CC(=O)O)[N+](=O)[O-] | 333.7 |
| methoxycarbonyl | COC(=O)C(C)CC(=O)O | COC(=O)[C-](C)CC(=O)O | 352.1 |
| carboxy | CC(CC(=O)O)C(=O)O | C[C-](CC(=O)O)C(=O)O | 355.5 |
| peroxycarboxy | CC(CC(=O)O)C(=O)OO | C[C-](CC(=O)O)C(=O)OO | 342.5 |
| carbamoyl | CC(CC(=O)O)C(N)=O | C[C-](CC(=O)O)C(N)=O | 354.1 |

## Proton affinity

| substituent | molecule | product | proton affinity (kcal/mol) |
| --- | --- | --- | --- |
| isopropyl | CCc1cccc(C(=O)OCC(C)C)c1 | CCc1cccc(C(=O)[OH+]CC(C)C)c1 | 187.5 |
| acetyl | CCc1cccc(C(=O)OCC(C)=O)c1 | CCc1cccc(C(=O)[OH+]CC(C)=O)c1 | 193.9 |
| mercapto | CCc1cccc(C(=O)OCS)c1 | CCc1cccc(C(=O)[OH+]CS)c1 | 184.1 |
| ethyl | CCCOC(=O)c1cccc(CC)c1 | CCC[OH+]C(=O)c1cccc(CC)c1 | 186.7 |
| cyclopropyl | CCc1cccc(C(=O)OCC2CC2)c1 | CCc1cccc(C(=O)[OH+]CC2CC2)c1 | 189.4 |
| phenyl | CCc1cccc(C(=O)OCc2ccccc2)c1 | CCc1cccc(C(=O)[OH+]Cc2ccccc2)c1 | 189.5 |
| hydroxymethyl | CCc1cccc(C(=O)OCCO)c1 | CCc1cccc(C(=O)[OH+]CCO)c1 | 189.8 |
| methylthio | CCc1cccc(C(=O)OCSC)c1 | CCc1cccc(C(=O)[OH+]CSC)c1 | 187.9 |
| vinyl | C=CCOC(=O)c1cccc(CC)c1 | C=CC[OH+]C(=O)c1cccc(CC)c1 | 187.0 |
| tert-butyl | CCc1cccc(C(=O)OCC(C)(C)C)c1 | CCc1cccc(C(=O)[OH+]CC(C)(C)C)c1 | 188.5 |
| hydroxy | CCc1cccc(C(=O)OCO)c1 | CCc1cccc(C(=O)[OH+]CO)c1 | 183.8 |
| methyl | CCOC(=O)c1cccc(CC)c1 | CC[OH+]C(=O)c1cccc(CC)c1 | 185.8 |
| formyl | CCc1cccc(C(=O)OCC=O)c1 | CCc1cccc(C(=O)[OH+]CC=O)c1 | 188.4 |
| methoxycarbonyl | CCc1cccc(C(=O)OCC(=O)OC)c1 | CCc1cccc(C(=O)[OH+]CC(=O)OC)c1 | 192.3 |